Relaxed molecules: calculated positions (Å); atoms in the order of the SMILES, hydrogens last

{"atoms": ["C", "O", "C", "C", "C", "C", "C", "N", "C", "F", "C", "C", "H", "H", "H", "H", "H", "H", "H", "H", "H", "H"],
 "positions": [[-0.168, 3.624, 1.571], [-1.027, 2.507, 1.685], [-0.702, 1.406, 0.956], [0.408, 1.311, 0.123], [0.642, 0.132, -0.583], [-0.215, -0.954, -0.468], [0.037, -2.224, -1.19], [1.112, -2.224, -2.221], [1.277, -3.004, -1.033], [1.184, -4.359, -1.16], [-1.328, -0.843, 0.372], [-1.573, 0.32, 1.078], [-0.587, 4.392, 2.211], [-0.129, 3.989, 0.543], [0.842, 3.381, 1.907], [1.09, 2.139, 0.008], [1.492, 0.061, -1.246], [-0.834, -2.832, -1.403], [0.853, -2.828, -2.993], [2.069, -2.725, -0.353], [-2.009, -1.679, 0.47], [-2.432, 0.414, 1.726]]}

SMILES: COc1ccc([C@H]2N[C@@H]2F)cc1


{"atoms": ["C", "N", "C", "C", "C", "O", "C", "B", "O", "O", "H", "H", "H", "H", "H", "H", "H", "H", "H", "H"],
 "positions": [[1.961, 0.757, -0.668], [0.604, 0.652, -0.148], [-0.089, 1.937, -0.243], [-0.157, -0.41, -0.754], [0.184, -0.868, -1.947], [0.537, -1.335, -2.959], [-1.34, -0.98, -0.013], [-1.019, -1.327, 1.504], [0.01, -0.753, 2.175], [-1.837, -2.214, 2.14], [2.491, 1.529, -0.114], [1.98, 1.026, -1.733], [2.473, -0.194, -0.534], [-1.098, 1.838, 0.148], [-0.146, 2.288, -1.281], [0.444, 2.674, 0.354], [-2.182, -0.279, -0.037], [-1.699, -1.877, -0.519], [0.465, -0.134, 1.574], [-1.578, -2.329, 3.057]]}

SMILES: CN(C)C(=C=O)CB(O)O


{"atoms": ["N", "C", "O", "C", "C", "C", "C", "C", "Br", "H", "H", "H", "H", "H", "H", "H", "H"],
 "positions": [[-2.0, -1.886, 0.079], [-0.85, -1.324, 0.54], [0.123, -1.993, 0.84], [-0.886, 0.161, 0.66], [0.137, 0.812, 1.537], [0.258, 0.976, 0.053], [1.344, 0.311, -0.679], [1.939, 0.772, -1.776], [1.474, 2.395, -2.628], [-1.991, -2.871, -0.114], [-2.733, -1.323, -0.306], [-1.862, 0.621, 0.592], [-0.168, 1.669, 2.117], [0.832, 0.132, 2.008], [-0.054, 1.927, -0.352], [1.694, -0.638, -0.291], [2.742, 0.258, -2.277]]}

SMILES: NC(=O)[C@H]1C[C@H]1/C=C\Br


{"atoms": ["C", "C", "O", "C", "C", "O", "C", "C", "F", "H", "H", "H", "H", "H", "H", "H", "H", "H"],
 "positions": [[-0.479, 0.563, 2.701], [-0.475, -0.066, 1.334], [-0.507, -1.266, 1.173], [-0.408, 0.891, 0.159], [-0.803, 0.26, -1.145], [-0.129, 0.733, -2.314], [0.065, -0.629, -1.913], [1.423, -1.025, -1.445], [2.225, -1.305, -2.541], [0.297, 1.323, 2.774], [-1.435, 1.063, 2.861], [-0.337, -0.198, 3.462], [0.616, 1.268, 0.098], [-1.033, 1.763, 0.363], [-1.87, 0.123, -1.281], [-0.408, -1.348, -2.571], [1.358, -1.924, -0.834], [1.901, -0.227, -0.882]]}

SMILES: CC(=O)C[C@H]1O[C@H]1CF


{"atoms": ["C", "O", "C", "C", "O", "C", "O", "O", "H", "H", "H", "H", "H", "H", "H", "H"],
 "positions": [[1.775, -0.016, -1.65], [1.114, -0.187, -0.41], [-0.284, -0.365, -0.569], [-0.891, -0.508, 0.818], [-2.236, -0.867, 0.685], [-0.778, 0.77, 1.639], [-1.728, 1.217, 2.224], [0.425, 1.339, 1.69], [1.642, -0.9, -2.277], [2.83, 0.12, -1.436], [1.392, 0.86, -2.178], [-0.494, -1.271, -1.143], [-0.725, 0.489, -1.09], [-0.329, -1.282, 1.354], [-2.721, -0.281, 1.284], [1.008, 0.883, 1.056]]}

SMILES: COC[C@H](O)C(=O)O


{"atoms": ["N", "C", "C", "C", "O", "C", "O", "C", "C", "C", "O", "O", "H", "H", "H", "H", "H", "H", "H"],
 "positions": [[-0.293, -1.067, 2.965], [-0.133, -0.039, 2.464], [0.044, 1.267, 1.828], [-1.09, 1.584, 0.863], [-1.117, 0.624, -0.198], [-0.296, 0.883, -1.23], [0.323, 1.901, -1.38], [-0.312, -0.238, -2.216], [0.267, -1.419, -1.997], [0.995, -1.692, -0.738], [1.422, -0.845, 0.005], [1.136, -3.007, -0.519], [0.994, 1.271, 1.297], [0.077, 2.033, 2.603], [-0.957, 2.581, 0.454], [-2.057, 1.5, 1.35], [-0.81, -0.033, -3.153], [0.225, -2.208, -2.732], [1.579, -3.099, 0.335]]}

SMILES: N#CCCOC(=O)/C=C\C(=O)O


{"atoms": ["C", "C", "C", "C", "O", "C", "S", "C", "H", "H", "H", "H", "H", "H", "H", "H", "H", "H"],
 "positions": [[0.556, -2.113, -0.191], [-0.038, -1.247, 0.638], [-1.082, -1.655, 1.63], [0.294, 0.206, 0.623], [-0.294, 0.97, 1.369], [1.327, 0.755, -0.334], [0.583, 1.053, -1.957], [-0.516, 2.415, -1.53], [0.3, -3.163, -0.165], [1.288, -1.806, -0.922], [-1.26, -2.727, 1.578], [-0.777, -1.39, 2.641], [-2.015, -1.128, 1.439], [2.156, 0.071, -0.497], [1.705, 1.691, 0.07], [0.055, 3.275, -1.192], [-1.052, 2.673, -2.441], [-1.227, 2.12, -0.762]]}

SMILES: C=C(C)C(=O)CSC


{"atoms": ["C", "C", "C", "C", "O", "C", "O", "C", "C", "N", "H", "H", "H", "H", "H", "H", "H", "H", "H", "H", "H", "H", "H"],
 "positions": [[2.86, -0.042, -1.877], [1.686, -0.674, -1.143], [0.776, 0.374, -0.515], [-0.393, -0.222, 0.247], [-1.285, -0.938, -0.609], [-1.264, 0.844, 0.896], [-1.89, 1.647, -0.08], [-2.339, 0.228, 1.804], [-1.751, -0.514, 2.917], [-1.243, -1.094, 3.779], [3.511, -0.798, -2.314], [2.509, 0.605, -2.68], [3.457, 0.566, -1.199], [2.055, -1.347, -0.365], [1.123, -1.29, -1.85], [0.394, 1.051, -1.281], [1.361, 0.978, 0.184], [-0.015, -0.89, 1.028], [-0.789, -1.609, -1.08], [-0.631, 1.503, 1.491], [-2.202, 1.046, -0.764], [-2.968, 1.024, 2.197], [-2.961, -0.447, 1.218]]}

SMILES: CCC[C@H](O)[C@@H](O)CC#N